Computed bonds broken and formed (isolated molecules, 298.15 K, bond dissociation enthalpies in kJ/mol, from a machine-learned potential, ±2 kJ/mol)

O=C(C=C(O)C1CCC1)Cc1cccs1 + Cl (hydrogen chloride) → O=C(C=C(O)C1(Cl)CCC1)Cc1cccs1 + [H][H] (hydrogen); broken C-H in O=C(C=C(O)C1CCC1)Cc1cccs1 361.7, Cl-H in Cl (hydrogen chloride) 431.1; formed C-Cl in O=C(C=C(O)C1(Cl)CCC1)Cc1cccs1 293.8, H-H in [H][H] (hydrogen) 435.4; ΔH 792.8 - 729.2 = 63.6 kJ/mol

CC(C)c1nc(C(C)(C)C)co1 + Cl (hydrogen chloride) → CC(C)(C)Cl + CC(C)c1ncco1; broken C-C in CC(C)c1nc(C(C)(C)C)co1 454.4, Cl-H in Cl (hydrogen chloride) 431.1; formed C-Cl in CC(C)(C)Cl 357.3, C-H in CC(C)c1ncco1 496.2; ΔH 885.5 - 853.5 = 32.0 kJ/mol